## Computed conformers (isolated molecules, atoms numbered as in the SMILES, hydrogens last, from a machine-learned potential, ±0.4 kJ/mol)

### CP(C)c1ccc(Cl)cc1CO

conformer  shape                                                        ΔE (kJ/mol)
1          C1-P2-C4-C5 56°; C9-C10-C11-O12 116°; C10-C11-O12-H24 77°    0.0
2          C1-P2-C4-C5 51°; C9-C10-C11-O12 0°; C10-C11-O12-H24 -180°    6.5
3          C1-P2-C4-C5 -54°; C9-C10-C11-O12 10°; C10-C11-O12-H24 72°    7.3
4          C1-P2-C4-C5 158°; C9-C10-C11-O12 115°; C10-C11-O12-H24 -58°  15.0

### C[Si](C)(C)c1cccc([N+](=O)[O-])c1CSCCO

conformer  shape                                                                                                                                      ΔE (kJ/mol)
1          C1-Si2-C5-C6 116°; C8-C9-N10-O11 -138°; C9-C13-C14-S15 65°; C13-C14-S15-C16 -163°; C14-S15-C16-C17 71°; hydrogen bond O18-H···O11 2.25 Å   0.0
2          C1-Si2-C5-C6 117°; C8-C9-N10-O11 -48°; C9-C13-C14-S15 -53°; C13-C14-S15-C16 -62°; C14-S15-C16-C17 83°                                      1.6
3          C1-Si2-C5-C6 -4°; C8-C9-N10-O11 38°; C9-C13-C14-S15 67°; C13-C14-S15-C16 -154°; C14-S15-C16-C17 -68°                                       2.5
4          C1-Si2-C5-C6 158°; C8-C9-N10-O11 -120°; C9-C13-C14-S15 107°; C13-C14-S15-C16 -69°; C14-S15-C16-C17 -84°; hydrogen bond O18-H···O12 2.17 Å  4.3
5          C1-Si2-C5-C6 121°; C8-C9-N10-O11 137°; C9-C13-C14-S15 -68°; C13-C14-S15-C16 163°; C14-S15-C16-C17 81°                                      6.5